Conformers (calculated, gas phase, atoms numbered as in the SMILES, hydrogens last, ±0.004 eV):

**CN[C@@H]1CN(C)[C@@H]2SC[C@@]2(NN)C1**

conformer: shape | ΔE (eV)
1: C1-N2-C3-C4 -63°; C9-C10-N11-N12 61°; C10-N11-N12-H28 -93° | 0.000
2: C1-N2-C3-C4 -170°; C9-C10-N11-N12 61°; C10-N11-N12-H28 -95° | 0.006
3: C1-N2-C3-C4 -61°; C9-C10-N11-N12 -171°; C10-N11-N12-H28 85° | 0.085
4: C1-N2-C3-C4 -169°; C9-C10-N11-N12 -72°; C10-N11-N12-H28 79° | 0.114

**CN[C@@H]1CN(C)[C@H]2SC[C@]2(NN)C1**

1: C1-N2-C3-C4 -166°; C9-C10-N11-N12 -58°; C10-N11-N12-H28 95°; N2 on C3 equatorial; C6 on N5 equatorial; S8 on C7 equatorial; C9 on C10 equatorial; N11 on C10 axial | 0.000
2: C1-N2-C3-C4 -67°; C9-C10-N11-N12 -56°; C10-N11-N12-H28 -147°; N2 on C3 equatorial; C6 on N5 equatorial; S8 on C7 equatorial; C9 on C10 equatorial; N11 on C10 axial | 0.017
3: C1-N2-C3-C4 -73°; C9-C10-N11-N12 -64°; C10-N11-N12-H28 30°; N2 on C3 equatorial; C6 on N5 equatorial; S8 on C7 equatorial; C9 on C10 equatorial; N11 on C10 axial | 0.065
4: C1-N2-C3-C4 81°; C9-C10-N11-N12 -55°; C10-N11-N12-H28 -148°; N2 on C3 equatorial; C6 on N5 equatorial; S8 on C7 equatorial; C9 on C10 equatorial; N11 on C10 axial | 0.068
5: C1-N2-C3-C4 -71°; C9-C10-N11-N12 170°; C10-N11-N12-H28 -78°; N2 on C3 equatorial; C6 on N5 equatorial; S8 on C7 equatorial; C9 on C10 equatorial; N11 on C10 axial | 0.101